Molecules relaxed and distorted, calculated positions (Å). Atoms in the order of the SMILES, hydrogens last

# FC(F)[C@H]1N[C@H]1c1cccs1

0.632 eV higher:
atom x y z
F1 -3.209 -0.831 -0.635
C2 -2.003 -0.948 -0.103
F3 -1.949 -1.892 0.784
C4 -1.009 -1.190 -1.205
N5 -0.588 -0.005 -1.944
C6 0.377 -0.676 -1.095
C7 0.936 0.040 0.052
C8 0.765 1.439 0.329
C9 1.328 1.757 1.601
C10 1.933 0.744 2.153
S11 1.771 -0.687 1.343
H12 -1.810 0.030 0.431
H13 -1.178 -2.072 -1.768
H14 -0.447 -0.222 -2.918
H15 1.146 -1.269 -1.607
H16 0.218 2.072 -0.318
H17 1.302 2.846 1.941
H18 2.460 0.785 3.105

Relaxed:
atom x y z
F1 -3.242 -0.845 -0.651
C2 -1.989 -0.893 -0.127
F3 -1.974 -1.917 0.767
C4 -1.002 -1.167 -1.210
N5 -0.572 0.015 -1.955
C6 0.399 -0.679 -1.106
C7 0.893 0.085 0.060
C8 0.726 1.416 0.325
C9 1.330 1.809 1.551
C10 1.942 0.769 2.189
S11 1.784 -0.692 1.309
H12 -1.798 0.038 0.401
H13 -1.177 -2.093 -1.742
H14 -0.428 -0.214 -2.930
H15 1.133 -1.304 -1.600
H16 0.189 2.071 -0.343
H17 1.313 2.816 1.939
H18 2.474 0.781 3.125

# CN(C)/C(CCc1ccccc1)=N/O

Relaxed:
atom x y z
C1 -1.561 -1.184 -0.105
N2 -1.945 0.092 -0.688
C3 -2.342 -0.033 -2.078
C4 -1.211 1.223 -0.369
C5 -0.834 1.479 1.064
C6 0.680 1.438 1.330
C7 1.310 0.128 0.946
C8 1.393 -0.922 1.860
C9 1.916 -2.155 1.485
C10 2.368 -2.353 0.185
C11 2.301 -1.309 -0.732
C12 1.774 -0.079 -0.353
N13 -0.978 2.059 -1.324
O14 -0.379 3.243 -0.810
H15 -2.405 -1.867 -0.191
H16 -1.311 -1.079 0.945
H17 -0.697 -1.626 -0.615
H18 -2.820 0.882 -2.408
H19 -1.484 -0.223 -2.734
H20 -3.040 -0.864 -2.157
H21 -1.198 2.476 1.314
H22 -1.352 0.771 1.708
H23 1.149 2.249 0.776
H24 0.842 1.624 2.392
H25 1.045 -0.772 2.874
H26 1.973 -2.958 2.208
H27 2.778 -3.309 -0.108
H28 2.659 -1.453 -1.742
H29 1.714 0.730 -1.071
H30 -0.343 3.789 -1.597

8.716 eV higher:
atom x y z
C1 -1.531 -1.346 -0.140
N2 -1.929 0.090 -0.497
C3 -2.389 -0.033 -1.980
C4 -1.220 0.971 -0.296
C5 -0.937 1.485 1.218
C6 0.697 1.378 1.250
C7 1.408 0.103 0.948
C8 1.469 -0.979 1.819
C9 1.918 -2.202 1.455
C10 2.334 -2.285 0.219
C11 2.259 -1.473 -0.608
C12 1.817 -0.112 -0.242
N13 -1.063 2.028 -1.337
O14 -0.371 3.257 -0.811
H15 -2.429 -1.870 -0.260
H16 -1.240 -1.112 0.974
H17 -0.689 -1.589 -0.644
H18 -2.789 0.855 -2.424
H19 -1.464 -0.105 -2.855
H20 -3.088 -0.855 -2.057
H21 -1.191 2.482 1.381
H22 -1.405 0.695 1.795
H23 1.276 2.173 0.765
H24 0.864 1.653 2.456
H25 1.032 -0.780 2.851
H26 1.744 -2.933 2.320
H27 2.871 -3.222 -0.085
H28 2.621 -1.514 -1.830
H29 1.697 0.782 -0.993
H30 -0.282 3.837 -1.608

# C=C[C@](O)(C#N)Cc1ccc(C(F)(F)F)cc1

Relaxed:
atom x y z
C1 -2.539 -0.567 -1.619
C2 -1.381 -1.107 -1.989
C3 -0.581 -2.101 -1.193
O4 -0.377 -3.287 -1.949
C5 -1.268 -2.438 0.074
N6 -1.806 -2.718 1.060
C7 0.837 -1.585 -0.892
C8 0.870 -0.327 -0.072
C9 0.815 -0.383 1.322
C10 0.823 0.780 2.077
C11 0.890 2.015 1.442
C12 0.941 3.258 2.279
F13 0.026 3.236 3.254
F14 2.134 3.401 2.875
F15 0.729 4.364 1.559
C16 0.950 2.090 0.057
C17 0.937 0.919 -0.692
H18 -2.997 -0.804 -0.669
H19 -3.050 0.133 -2.263
H20 -0.928 -0.862 -2.944
H21 -1.236 -3.612 -2.233
H22 1.309 -1.423 -1.861
H23 1.374 -2.392 -0.393
H24 0.761 -1.343 1.819
H25 0.776 0.728 3.156
H26 1.005 3.050 -0.432
H27 0.985 0.977 -1.771

0.523 eV higher:
atom x y z
C1 -2.539 -0.567 -1.619
C2 -1.381 -1.107 -1.989
C3 -0.581 -2.101 -1.193
O4 -0.377 -3.287 -1.949
C5 -1.268 -2.438 0.074
N6 -1.806 -2.718 1.060
C7 0.837 -1.585 -0.892
C8 0.870 -0.327 -0.072
C9 0.815 -0.383 1.322
C10 0.823 0.780 2.077
C11 0.890 2.015 1.442
C12 0.941 3.258 2.279
F13 0.026 3.236 3.254
F14 2.134 3.401 2.875
F15 0.729 4.364 1.559
C16 0.950 2.090 0.057
C17 0.937 0.919 -0.692
H18 -2.997 -0.804 -0.669
H19 -3.050 0.133 -2.263
H20 -0.928 -0.862 -2.944
H21 -1.236 -3.612 -2.233
H22 1.404 -1.392 -2.054
H23 1.374 -2.392 -0.393
H24 0.761 -1.343 1.819
H25 0.776 0.728 3.156
H26 1.005 3.050 -0.432
H27 0.985 0.977 -1.771

# C=C(CO/C=C/C)C(=O)OC

11.084 eV higher:
atom x y z
C1 -1.607 -1.741 0.138
C2 -1.011 -0.952 -0.329
C3 0.075 -0.070 0.214
O4 0.290 -0.261 1.368
C5 1.543 -0.099 2.217
C6 2.098 0.996 1.529
C7 3.308 1.622 2.574
C8 -1.579 -0.223 -1.707
O9 -0.931 0.557 -2.261
O10 -2.540 -1.180 -2.168
C11 -2.925 -0.642 -3.503
H12 -2.433 -2.363 -0.255
H13 -1.130 -2.163 1.358
H14 1.016 0.039 -0.411
H15 -0.214 1.060 0.089
H16 1.796 -0.323 3.036
H17 1.849 1.544 0.811
H18 4.328 1.695 2.145
H19 3.479 1.063 3.474
H20 2.962 2.576 2.959
H21 -3.233 0.445 -3.446
H22 -3.648 -1.103 -3.837
H23 -2.192 -0.674 -4.336

Relaxed:
atom x y z
C1 -1.574 -1.857 0.251
C2 -1.004 -0.814 -0.352
C3 0.131 -0.023 0.227
O4 0.471 -0.561 1.485
C5 1.494 0.061 2.130
C6 2.205 1.112 1.718
C7 3.306 1.691 2.551
C8 -1.442 -0.325 -1.682
O9 -0.927 0.616 -2.239
O10 -2.459 -1.025 -2.203
C11 -2.887 -0.569 -3.491
H12 -2.389 -2.383 -0.223
H13 -1.225 -2.185 1.217
H14 0.990 -0.057 -0.448
H15 -0.159 1.027 0.325
H16 1.684 -0.418 3.081
H17 1.999 1.576 0.764
H18 4.258 1.667 2.020
H19 3.426 1.136 3.480
H20 3.104 2.731 2.805
H21 -3.225 0.462 -3.434
H22 -3.701 -1.225 -3.774
H23 -2.072 -0.636 -4.206